Computed conformers (isolated molecules, atoms numbered as in the SMILES, hydrogens last, ±0.1 kcal/mol)

CS[C@H]1C[C@H](F)CC[C@](C=O)([C@H](C)S)C1:

conformer,shape,energy above the lowest (kcal/mol)
1,C1-S2-C3-C4 68°; C8-C9-C10-O11 98°; C8-C9-C12-C13 -73°; C9-C12-S14-H32 76°,0.00
2,C1-S2-C3-C4 153°; C8-C9-C10-O11 171°; C8-C9-C12-C13 -169°; C9-C12-S14-H32 83°,0.31
3,C1-S2-C3-C4 169°; C8-C9-C10-O11 105°; C8-C9-C12-C13 -70°; C9-C12-S14-H32 -60°,1.29
4,C1-S2-C3-C4 74°; C8-C9-C10-O11 -5°; C8-C9-C12-C13 53°; C9-C12-S14-H32 80°,1.57
5,C1-S2-C3-C4 69°; C8-C9-C10-O11 -33°; C8-C9-C12-C13 -71°; C9-C12-S14-H32 81°,1.77

CS[C@H]1C[C@H](F)CC[C@](C=O)([C@@H](C)S)C1:

conformer,shape,energy above the lowest (kcal/mol)
1,C1-S2-C3-C4 67°; C8-C9-C10-O11 104°; C8-C9-C12-C13 -74°; C9-C12-S14-H32 -81°,0.00
2,C1-S2-C3-C4 66°; C8-C9-C10-O11 -22°; C8-C9-C12-C13 48°; C9-C12-S14-H32 -86°,0.10
3,C1-S2-C3-C4 166°; C8-C9-C10-O11 108°; C8-C9-C12-C13 167°; C9-C12-S14-H32 175°,0.20
4,C1-S2-C3-C4 -68°; C8-C9-C10-O11 107°; C8-C9-C12-C13 -74°; C9-C12-S14-H32 -81°,0.64
5,C1-S2-C3-C4 -65°; C8-C9-C10-O11 108°; C8-C9-C12-C13 168°; C9-C12-S14-H32 178°,1.15

CS[C@H]1C[C@H](N(C)c2ccno2)CC[C@H]1C(N)=O:

conformer,shape,energy above the lowest (kcal/mol)
1,C1-S2-C3-C4 128°; C4-C5-N6-C7 -56°; C5-N6-C8-C9 157°; C14-C15-C16-N17 -4°; C15-C16-N17-H36 18°; S2 on C3 axial; N6 on C5 equatorial; C16 on C15 equatorial,0.00
2,C1-S2-C3-C4 70°; C4-C5-N6-C7 -66°; C5-N6-C8-C9 18°; C14-C15-C16-N17 126°; C15-C16-N17-H36 -174°; S2 on C3 axial; N6 on C5 equatorial; C16 on C15 equatorial,0.17
3,C1-S2-C3-C4 75°; C4-C5-N6-C7 143°; C5-N6-C8-C9 -150°; C14-C15-C16-N17 123°; C15-C16-N17-H36 -174°; S2 on C3 axial; N6 on C5 equatorial; C16 on C15 equatorial,1.19
4,C1-S2-C3-C4 156°; C4-C5-N6-C7 -67°; C5-N6-C8-C9 13°; C14-C15-C16-N17 -160°; C15-C16-N17-H36 15°; S2 on C3 axial; N6 on C5 equatorial; C16 on C15 equatorial,1.40
5,C1-S2-C3-C4 73°; C4-C5-N6-C7 143°; C5-N6-C8-C9 -150°; C14-C15-C16-N17 -170°; C15-C16-N17-H36 176°; S2 on C3 axial; N6 on C5 equatorial; C16 on C15 equatorial,1.83

CS[C@H]1C[C@H](N(C)c2ccno2)CC[C@@H]1C(N)=O:

conformer,shape,energy above the lowest (kcal/mol)
1,C1-S2-C3-C4 66°; C4-C5-N6-C7 -64°; C5-N6-C8-C9 17°; C14-C15-C16-N17 151°; C15-C16-N17-H36 -9°; S2 on C3 axial; N6 on C5 equatorial; C16 on C15 axial,0.00
2,C1-S2-C3-C4 161°; C4-C5-N6-C7 -68°; C5-N6-C8-C9 14°; C14-C15-C16-N17 121°; C15-C16-N17-H36 -5°; S2 on C3 axial; N6 on C5 equatorial; C16 on C15 axial,0.80
3,C1-S2-C3-C4 72°; C4-C5-N6-C7 88°; C5-N6-C8-C9 -10°; C14-C15-C16-N17 100°; C15-C16-N17-H36 4°; S2 on C3 axial; N6 on C5 equatorial; C16 on C15 axial,1.43
4,C1-S2-C3-C4 -55°; C4-C5-N6-C7 -61°; C5-N6-C8-C9 -153°; C14-C15-C16-N17 167°; C15-C16-N17-H36 171°,3.32
5,C1-S2-C3-C4 78°; C4-C5-N6-C7 -55°; C5-N6-C8-C9 154°; C14-C15-C16-N17 100°; C15-C16-N17-H36 176°,3.43

CS[C@H]1C[C@@H](N(C)c2ccno2)CC[C@H]1C(N)=O:

conformer,shape,energy above the lowest (kcal/mol)
1,C1-S2-C3-C4 -41°; C4-C5-N6-C7 69°; C5-N6-C8-C9 -156°; C14-C15-C16-N17 -126°; C15-C16-N17-H36 -17°; S2 on C3 equatorial; N6 on C5 equatorial; C16 on C15 axial,0.00
2,C1-S2-C3-C4 172°; C4-C5-N6-C7 64°; C5-N6-C8-C9 -16°; C14-C15-C16-N17 169°; C15-C16-N17-H36 -178°; S2 on C3 equatorial; N6 on C5 equatorial; C16 on C15 axial,0.65
3,C1-S2-C3-C4 61°; C4-C5-N6-C7 67°; C5-N6-C8-C9 156°; C14-C15-C16-N17 147°; C15-C16-N17-H36 7°; S2 on C3 equatorial; N6 on C5 equatorial; C16 on C15 axial,0.68
4,C1-S2-C3-C4 -41°; C4-C5-N6-C7 -144°; C5-N6-C8-C9 -10°; C14-C15-C16-N17 -127°; C15-C16-N17-H36 -173°; S2 on C3 equatorial; N6 on C5 equatorial; C16 on C15 axial,1.25
5,C1-S2-C3-C4 61°; C4-C5-N6-C7 64°; C5-N6-C8-C9 -17°; C14-C15-C16-N17 146°; C15-C16-N17-H36 173°; S2 on C3 equatorial; N6 on C5 equatorial; C16 on C15 axial,1.65

CS[C@H]1C[C@H](N)[C@H](N(C)C)[C@H]([Si](C)(C)C)N1:

conformer,shape,energy above the lowest (kcal/mol)
1,C1-S2-C3-C4 -179°; C4-C5-N6-H24 56°; C5-C7-N8-C9 82°; C7-C11-Si12-C13 -79°; S2 on C3 axial; N6 on C5 equatorial; N8 on C7 axial; Si12 on C11 equatorial,0.00
2,C1-S2-C3-C4 78°; C4-C5-N6-H24 57°; C5-C7-N8-C9 -51°; C7-C11-Si12-C13 47°; S2 on C3 axial; N6 on C5 equatorial; N8 on C7 axial; Si12 on C11 equatorial,1.61
3,C1-S2-C3-C4 174°; C4-C5-N6-H24 161°; C5-C7-N8-C9 136°; C7-C11-Si12-C13 166°; S2 on C3 axial; N6 on C5 equatorial; N8 on C7 axial; Si12 on C11 equatorial,2.89
4,C1-S2-C3-C4 175°; C4-C5-N6-H24 -71°; C5-C7-N8-C9 136°; C7-C11-Si12-C13 45°; S2 on C3 axial; N6 on C5 equatorial; N8 on C7 axial; Si12 on C11 equatorial,3.75